# Isomers, calculated (isolated molecules, 298.15 K)

## C10H20O (±0.2 kcal/mol)

{"isomer": "CC(C)[C@H]1CCCC[C@H]1CO", "enthalpy_above_the_lowest_of_these_kcal_per_mol": 1.4}
{"isomer": "CC(C)[C@H]1CCCC[C@@H]1CO", "enthalpy_above_the_lowest_of_these_kcal_per_mol": 0.0}

## C13H18O (±0.6 kcal/mol)

{"isomer": "COc1ccc([C@H]2C[C@@H]2C(C)C)cc1", "enthalpy_above_the_lowest_of_these_kcal_per_mol": 29.2}
{"isomer": "OC[C@H](Cc1ccccc1)CC1CC1", "enthalpy_above_the_lowest_of_these_kcal_per_mol": 27.1}
{"isomer": "CC(=O)C(C)(C)CCc1ccccc1", "enthalpy_above_the_lowest_of_these_kcal_per_mol": 0.0}
{"isomer": "CC(C)C[C@H](C=O)Cc1ccccc1", "enthalpy_above_the_lowest_of_these_kcal_per_mol": 7.0}

## C14H14BNO2 (±0.8 kcal/mol)

{"isomer": "Nc1ccc(-c2cccc(/C=C/B(O)O)c2)cc1", "enthalpy_above_the_lowest_of_these_kcal_per_mol": 0.0}
{"isomer": "Cc1ccc(CBc2ccc([N+](=O)[O-])cc2)cc1", "enthalpy_above_the_lowest_of_these_kcal_per_mol": 136.1}
{"isomer": "O=[N+]([O-])c1ccc(CBCc2ccccc2)cc1", "enthalpy_above_the_lowest_of_these_kcal_per_mol": 138.0}

## C12H12O3 (±0.7 kcal/mol)

{"isomer": "O=C1OC[C@H]([C@@H]2CO2)[C@H]1c1ccccc1", "enthalpy_above_the_lowest_of_these_kcal_per_mol": 16.3}
{"isomer": "C=C(C)C(=O)CC(=O)Oc1ccccc1", "enthalpy_above_the_lowest_of_these_kcal_per_mol": 3.2}
{"isomer": "C=C[C@H](OC(=O)CC#CC)c1ccco1", "enthalpy_above_the_lowest_of_these_kcal_per_mol": 57.9}
{"isomer": "CC#CCC(=O)[C@H](O)Oc1ccccc1", "enthalpy_above_the_lowest_of_these_kcal_per_mol": 38.6}
{"isomer": "C=CCOC(=O)c1cccc(C(C)=O)c1", "enthalpy_above_the_lowest_of_these_kcal_per_mol": 0.0}

## C6H13BO2S (±0.5 kcal/mol)

{"isomer": "COB(O)[C@H]1CCCCS1", "enthalpy_above_the_lowest_of_these_kcal_per_mol": 13.3}
{"isomer": "OB(O)[C@@H]1CC[C@@H](S)CC1", "enthalpy_above_the_lowest_of_these_kcal_per_mol": 1.1}
{"isomer": "CS(=O)(=O)CBC1CCC1", "enthalpy_above_the_lowest_of_these_kcal_per_mol": 114.3}
{"isomer": "OB(O)C1(S)CCCCC1", "enthalpy_above_the_lowest_of_these_kcal_per_mol": 0.0}

## C12H16N2O3 (±0.3 kcal/mol)

{"isomer": "CO[C@H](CO)[C@@H]1Cc2cccc(C(N)=O)c2N1", "enthalpy_above_the_lowest_of_these_kcal_per_mol": 0.8}
{"isomer": "CO[C@H](CO)[C@H]1Cc2cccc(C(N)=O)c2N1", "enthalpy_above_the_lowest_of_these_kcal_per_mol": 0.0}

## C8H9BrO (±0.5 kcal/mol)

{"isomer": "C#CCC(=C)CO/C=C\\Br", "enthalpy_above_the_lowest_of_these_kcal_per_mol": 80.3}
{"isomer": "Br[C@@H]1C=C[C@H]([C@H]2CO2)C=C1", "enthalpy_above_the_lowest_of_these_kcal_per_mol": 47.6}
{"isomer": "Br[C@H]1CC[C@@H]1c1ccco1", "enthalpy_above_the_lowest_of_these_kcal_per_mol": 29.3}
{"isomer": "C#C[C@H](C=C)OC/C=C/Br", "enthalpy_above_the_lowest_of_these_kcal_per_mol": 86.2}
{"isomer": "O[C@H](CBr)c1ccccc1", "enthalpy_above_the_lowest_of_these_kcal_per_mol": 0.0}
{"isomer": "C#CC[C@H](/C=C\\Br)OC=C", "enthalpy_above_the_lowest_of_these_kcal_per_mol": 78.0}
{"isomer": "C#CC[C@H](C=C)O/C=C\\Br", "enthalpy_above_the_lowest_of_these_kcal_per_mol": 80.0}
{"isomer": "CC(=O)/C=C/C=C/C=C\\Br", "enthalpy_above_the_lowest_of_these_kcal_per_mol": 32.0}

## C9H9ClN2O2 (±0.6 kcal/mol)

{"isomer": "NC(=O)[C@H](Cc1ccc(Cl)cc1)N=O", "enthalpy_above_the_lowest_of_these_kcal_per_mol": 69.7}
{"isomer": "O=C(Nc1ccc(Cl)cc1)N[C@H]1CO1", "enthalpy_above_the_lowest_of_these_kcal_per_mol": 45.0}
{"isomer": "NC(=O)[C@H](Cl)NC(=O)c1ccccc1", "enthalpy_above_the_lowest_of_these_kcal_per_mol": 7.0}
{"isomer": "CC(=O)NC(=O)Nc1ccc(Cl)cc1", "enthalpy_above_the_lowest_of_these_kcal_per_mol": 0.0}